**Conformers (computed, gas phase, atoms numbered as in the SMILES, hydrogens last, from a machine-learned potential, ±0.4 kJ/mol)**

C=C[C@H](S/C=C\C1CCC1)C(=O)OC

{"conformer": "1", "shape": "C1-C2-C3-S4 -113°; C2-C3-S4-C5 -58°; C3-S4-C5-C6 151°; C5-C6-C7-C8 115°; C2-C3-C11-O12 37°", "energy_above_the_lowest_kj_per_mol": 0.00}
{"conformer": "2", "shape": "C1-C2-C3-S4 -118°; C2-C3-S4-C5 171°; C3-S4-C5-C6 -157°; C5-C6-C7-C8 141°; C2-C3-C11-O12 -146°", "energy_above_the_lowest_kj_per_mol": 3.11}
{"conformer": "3", "shape": "C1-C2-C3-S4 -112°; C2-C3-S4-C5 -58°; C3-S4-C5-C6 145°; C5-C6-C7-C8 118°; C2-C3-C11-O12 38°", "energy_above_the_lowest_kj_per_mol": 4.65}
{"conformer": "4", "shape": "C1-C2-C3-S4 -117°; C2-C3-S4-C5 73°; C3-S4-C5-C6 -154°; C5-C6-C7-C8 -116°; C2-C3-C11-O12 -120°", "energy_above_the_lowest_kj_per_mol": 5.44}
{"conformer": "5", "shape": "C1-C2-C3-S4 -115°; C2-C3-S4-C5 -177°; C3-S4-C5-C6 152°; C5-C6-C7-C8 -82°; C2-C3-C11-O12 -138°", "energy_above_the_lowest_kj_per_mol": 7.33}

CN(C)[C@H]1CC[C@H]2CCCN(C(=O)CC3(C)CCCCC3)[C@H]21

{"conformer": "1", "shape": "C1-N2-C4-C5 36°; C10-N11-C12-O13 1°; N11-C12-C14-C15 -175°; C12-C14-C15-C16 -65°; C14 on C15 axial; C16 on C15 equatorial", "energy_above_the_lowest_kj_per_mol": 0.00}
{"conformer": "2", "shape": "C1-N2-C4-C5 158°; C10-N11-C12-O13 2°; N11-C12-C14-C15 -176°; C12-C14-C15-C16 62°; C14 on C15 axial; C16 on C15 equatorial", "energy_above_the_lowest_kj_per_mol": 2.08}
{"conformer": "3", "shape": "C1-N2-C4-C5 159°; C10-N11-C12-O13 0°; N11-C12-C14-C15 101°; C12-C14-C15-C16 -174°; C14 on C15 equatorial; C16 on C15 axial", "energy_above_the_lowest_kj_per_mol": 2.12}
{"conformer": "4", "shape": "C1-N2-C4-C5 174°; C10-N11-C12-O13 -166°; N11-C12-C14-C15 172°; C12-C14-C15-C16 -178°; C14 on C15 equatorial; C16 on C15 axial", "energy_above_the_lowest_kj_per_mol": 10.19}
{"conformer": "5", "shape": "C1-N2-C4-C5 169°; C10-N11-C12-O13 0°; N11-C12-C14-C15 -175°; C12-C14-C15-C16 65°", "energy_above_the_lowest_kj_per_mol": 21.85}

CN(C)[C@H]1CC[C@H]2CCCN(C(=O)CC3(C)CCCCC3)[C@@H]21

{"conformer": "1", "shape": "C1-N2-C4-C5 61°; C10-N11-C12-O13 6°; N11-C12-C14-C15 -150°; C12-C14-C15-C16 54°; C14 on C15 axial; C16 on C15 equatorial", "energy_above_the_lowest_kj_per_mol": 0.00}
{"conformer": "2", "shape": "C1-N2-C4-C5 82°; C10-N11-C12-O13 -151°; N11-C12-C14-C15 -120°; C12-C14-C15-C16 56°; C14 on C15 axial; C16 on C15 equatorial", "energy_above_the_lowest_kj_per_mol": 4.26}
{"conformer": "3", "shape": "C1-N2-C4-C5 77°; C10-N11-C12-O13 -14°; N11-C12-C14-C15 -107°; C12-C14-C15-C16 60°; C14 on C15 axial; C16 on C15 equatorial", "energy_above_the_lowest_kj_per_mol": 7.72}
{"conformer": "4", "shape": "C1-N2-C4-C5 77°; C10-N11-C12-O13 -14°; N11-C12-C14-C15 -104°; C12-C14-C15-C16 -63°; C14 on C15 equatorial; C16 on C15 axial", "energy_above_the_lowest_kj_per_mol": 10.08}
{"conformer": "5", "shape": "C1-N2-C4-C5 63°; C10-N11-C12-O13 -154°; N11-C12-C14-C15 165°; C12-C14-C15-C16 70°", "energy_above_the_lowest_kj_per_mol": 15.66}

CN(C)[C@H]1CC[C@@H]2CCCN(C(=O)CC3(C)CCCCC3)[C@H]21

{"conformer": "1", "shape": "C1-N2-C4-C5 -68°; C10-N11-C12-O13 -160°; N11-C12-C14-C15 -116°; C12-C14-C15-C16 53°; C14 on C15 equatorial; C16 on C15 axial", "energy_above_the_lowest_kj_per_mol": 0.00}
{"conformer": "2", "shape": "C1-N2-C4-C5 71°; C10-N11-C12-O13 -155°; N11-C12-C14-C15 153°; C12-C14-C15-C16 -51°", "energy_above_the_lowest_kj_per_mol": 19.14}
{"conformer": "3", "shape": "C1-N2-C4-C5 70°; C10-N11-C12-O13 -157°; N11-C12-C14-C15 -120°; C12-C14-C15-C16 -75°", "energy_above_the_lowest_kj_per_mol": 19.93}
{"conformer": "4", "shape": "C1-N2-C4-C5 153°; C10-N11-C12-O13 -168°; N11-C12-C14-C15 167°; C12-C14-C15-C16 -56°", "energy_above_the_lowest_kj_per_mol": 20.26}
{"conformer": "5", "shape": "C1-N2-C4-C5 67°; C10-N11-C12-O13 12°; N11-C12-C14-C15 173°; C12-C14-C15-C16 -63°", "energy_above_the_lowest_kj_per_mol": 20.52}